Computed geometry and vibrations (isolated molecules, Å, at the energy minimum)

**CCC(=O)/N=C/F, C4H6FNO**

Harmonic vibrations (cm^-1): 61, 86, 175, 198, 230, 282, 397, 549, 580, 687, 813, 892, 987, 1021, 1088, 1109, 1148, 1232, 1287, 1370, 1403, 1428, 1464, 1503, 1510, 1728, 1782, 3048, 3058, 3083, 3136, 3142, 3162
Zero-point energy: 2.705 eV
Entropy at 298.15 K (vibrations below 60 cm^-1 counted as 60): 363.3 J/(mol K)
Rotational constants (GHz): 8.383, 1.255, 1.138

13
C4H6FNO
C 0.470 -1.713 1.070
C -0.270 -0.407 0.856
C 0.356 0.453 -0.206
O 1.397 0.208 -0.763
N -0.381 1.647 -0.459
C -0.541 1.926 -1.667
F -1.172 3.036 -2.015
H 0.485 -2.305 0.157
H 1.502 -1.528 1.358
H -0.011 -2.296 1.852
H -1.314 -0.567 0.577
H -0.303 0.196 1.765
H -0.217 1.349 -2.527

**C=CCN(C)C(=O)Cc1ccc([N+](=O)[O-])cc1, C12H14N2O3**

Harmonic vibrations (cm^-1): 20, 36, 43, 58, 63, 89, 108, 123, 152, 161, 208, 274, 310, 318, 347, 382, 414, 419, 457, 485, 524, 535, 566, 598, 638, 670, 695, 740, 751, 798, 834, 857, 871, 887, 917, 948, 959, 980, 986, 1006, 1014, 1024, 1036, 1082, 1119, 1133, 1137, 1160, 1197, 1201, 1222, 1274, 1305, 1310, 1323, 1340, 1351, 1386, 1397, 1437, 1446, 1448, 1470, 1488, 1506, 1513, 1533, 1536, 1584, 1648, 1654, 1694, 1718, 3035, 3042, 3070, 3086, 3097, 3123, 3147, 3160, 3175, 3179, 3191, 3234, 3234, 3244
Zero-point energy: 6.753 eV
Entropy at 298.15 K (vibrations below 60 cm^-1 counted as 60): 547.8 J/(mol K)
Rotational constants (GHz): 1.033, 0.219, 0.202

31
C12H14N2O3
C 1.919 1.197 3.216
C 1.986 1.644 1.965
C 1.774 0.798 0.739
N 1.628 -0.617 1.004
C 2.853 -1.392 1.078
C 0.438 -1.221 1.265
O 0.341 -2.418 1.494
C -0.807 -0.348 1.225
C -1.326 -0.183 -0.183
C -1.727 1.069 -0.649
C -2.215 1.228 -1.940
C -2.292 0.112 -2.756
N -2.800 0.268 -4.123
O -2.861 -0.732 -4.823
O -3.131 1.390 -4.481
C -1.904 -1.148 -2.324
C -1.421 -1.289 -1.032
H 1.708 0.157 3.432
H 2.078 1.859 4.053
H 2.203 2.689 1.775
H 0.912 1.165 0.180
H 2.628 0.918 0.069
H 2.604 -2.399 1.393
H 3.338 -1.427 0.101
H 3.537 -0.939 1.796
H -1.545 -0.876 1.826
H -0.634 0.626 1.681
H -1.661 1.929 0.004
H -2.529 2.189 -2.316
H -1.984 -1.989 -2.994
H -1.111 -2.261 -0.673

**NCCNC(=O)[C@H](N)S, C4H11N3OS**

Harmonic vibrations (cm^-1): 27, 57, 94, 114, 187, 255, 262, 282, 293, 301, 345, 361, 478, 534, 552, 693, 734, 801, 819, 860, 885, 916, 936, 993, 1023, 1110, 1127, 1156, 1192, 1202, 1232, 1252, 1304, 1332, 1394, 1414, 1434, 1514, 1517, 1552, 1662, 1666, 1730, 2688, 3008, 3015, 3076, 3088, 3115, 3505, 3508, 3591, 3597, 3598
Zero-point energy: 4.549 eV
Entropy at 298.15 K (vibrations below 60 cm^-1 counted as 60): 431.2 J/(mol K)
Rotational constants (GHz): 2.844, 0.648, 0.559

20
C4H11N3OS
N -2.010 -1.863 -0.575
C -0.795 -1.878 -1.389
C 0.394 -1.496 -0.532
N 0.167 -0.206 0.075
C 1.182 0.581 0.464
O 2.362 0.309 0.296
C 0.752 1.860 1.190
N -0.653 2.151 1.006
S 1.827 3.249 0.672
H -2.832 -1.966 -1.152
H -2.008 -2.640 0.074
H -0.915 -1.138 -2.181
H -0.590 -2.843 -1.862
H 0.558 -2.257 0.238
H 1.304 -1.440 -1.126
H -0.773 0.051 0.336
H 0.919 1.675 2.250
H -0.973 2.814 1.698
H -0.806 2.566 0.095
H 2.889 2.471 0.422

**NC(=O)N1CC[C@H](N)CC1=O, C6H11N3O2**

Harmonic vibrations (cm^-1): 57, 72, 102, 210, 227, 261, 275, 337, 360, 384, 416, 452, 490, 528, 606, 608, 658, 698, 720, 788, 840, 863, 934, 945, 1016, 1031, 1081, 1107, 1132, 1142, 1188, 1210, 1241, 1275, 1299, 1325, 1340, 1358, 1371, 1422, 1436, 1448, 1472, 1498, 1530, 1586, 1660, 1722, 1783, 2958, 3044, 3048, 3054, 3095, 3109, 3145, 3497, 3522, 3583, 3722
Zero-point energy: 5.039 eV
Entropy at 298.15 K (vibrations below 60 cm^-1 counted as 60): 418.8 J/(mol K)
Rotational constants (GHz): 2.229, 0.774, 0.590

22
C6H11N3O2
N -2.598 -1.626 1.547
C -1.891 -0.491 1.681
O -2.067 0.324 2.564
N -0.888 -0.237 0.692
C -0.205 1.054 0.898
C 0.569 1.506 -0.319
C 1.492 0.402 -0.782
N 2.288 0.843 -1.921
C 0.619 -0.758 -1.211
C -0.486 -1.153 -0.256
O -1.000 -2.255 -0.389
H -2.322 -2.305 0.854
H -3.243 -1.826 2.288
H -0.967 1.777 1.169
H 0.460 0.959 1.758
H 1.130 2.402 -0.052
H -0.104 1.769 -1.138
H 2.108 0.088 0.073
H 2.909 1.593 -1.646
H 2.873 0.089 -2.260
H 1.191 -1.666 -1.398
H 0.132 -0.489 -2.152